Calculated bond dissociation enthalpy by substituent (gas phase, 298.15 K, from a machine-learned potential, ±0.5 kcal/mol)

substituent	molecule	product	bond dissociation enthalpy (kcal/mol)
acetoxy	COC(COC(C)=O)(OC)C(C)C	[CH3] + COC([O])(COC(C)=O)C(C)C	80.8
2-furyl	COC(Cc1ccco1)(OC)C(C)C	[CH3] + COC([O])(Cc1ccco1)C(C)C	81.2
carboxy	COC(CC(=O)O)(OC)C(C)C	[CH3] + COC([O])(CC(=O)O)C(C)C	82.5
H	COC(C)(OC)C(C)C	[CH3] + COC(C)([O])C(C)C	82.8
nitro	COC(C[N+](=O)[O-])(OC)C(C)C	[CH3] + COC([O])(C[N+](=O)[O-])C(C)C	82.9

substituent	molecule	product	bond dissociation enthalpy (kcal/mol)
dimethylamino	COCOC(=O)NCN(C)C	COCOC(=O)[N]CN(C)C + [H]	108.1
isopropyl	COCOC(=O)NCC(C)C	COCOC(=O)[N]CC(C)C + [H]	108.1
ethyl	CCCNC(=O)OCOC	CCC[N]C(=O)OCOC + [H]	108.4
carboxy	COCOC(=O)NCC(=O)O	COCOC(=O)[N]CC(=O)O + [H]	109.9
acetamido	COCOC(=O)NCNC(C)=O	COCOC(=O)[N]CNC(C)=O + [H]	112.3

substituent	molecule	product	bond dissociation enthalpy (kcal/mol)
propargyl	C#CCCC(=O)OC(C)CC(=C)C	C#CCCC(=O)O[C](C)CC(=C)C + [H]	98.6
fluoromethyl	C=C(C)CC(C)OC(=O)CCF	C=C(C)C[C](C)OC(=O)CCF + [H]	99.1
4-cyanophenyl	C=C(C)CC(C)OC(=O)Cc1ccc(C#N)cc1	C=C(C)C[C](C)OC(=O)Cc1ccc(C#N)cc1 + [H]	99.3
4-chlorophenyl	C=C(C)CC(C)OC(=O)Cc1ccc(Cl)cc1	C=C(C)C[C](C)OC(=O)Cc1ccc(Cl)cc1 + [H]	99.7
H	C=C(C)CC(C)OC(C)=O	C=C(C)C[C](C)OC(C)=O + [H]	99.8